## Bonds broken and formed (calculated, isolated molecules, 298.15 K, bond dissociation enthalpies in kJ/mol, ±1.9 kJ/mol)

C#CCC(C)C(=O)O + [H][H] (hydrogen) -> C#C (acetylene) + CC(C)C(=O)O; broken C-C in C#CCC(C)C(=O)O 526, H-H in [H][H] (hydrogen) 435; formed C-H in C#C (acetylene) 557, C-H in CC(C)C(=O)O 427; ΔH 961 - 984 = -23 kJ/mol